## Calculated conformers (isolated molecules, atoms numbered as in the SMILES, hydrogens last, from a machine-learned potential, ±0.004 eV)

### CCCOCOCSC

| conformer | shape | ΔE (eV) |
| --- | --- | --- |
| 1 | C1-C2-C3-O4 60°; C2-C3-O4-C5 100°; C3-O4-C5-O6 -69°; O4-C5-O6-C7 -67°; C5-O6-C7-S8 -73° | 0.000 |
| 2 | C1-C2-C3-O4 61°; C2-C3-O4-C5 -176°; C3-O4-C5-O6 -68°; O4-C5-O6-C7 -59°; C5-O6-C7-S8 -59° | 0.006 |
| 3 | C1-C2-C3-O4 -64°; C2-C3-O4-C5 174°; C3-O4-C5-O6 -68°; O4-C5-O6-C7 -66°; C5-O6-C7-S8 -178° | 0.030 |
| 4 | C1-C2-C3-O4 62°; C2-C3-O4-C5 -178°; C3-O4-C5-O6 -66°; O4-C5-O6-C7 -66°; C5-O6-C7-S8 -180° | 0.037 |
| 5 | C1-C2-C3-O4 -63°; C2-C3-O4-C5 178°; C3-O4-C5-O6 -173°; O4-C5-O6-C7 64°; C5-O6-C7-S8 69° | 0.060 |

### Cc1ccc(CC(=O)c2ccc(N)cc2)cc1

| conformer | shape | ΔE (eV) |
| --- | --- | --- |
| 1 | C4-C5-C6-C7 131°; C5-C6-C7-O8 101°; C6-C7-C9-C10 0°; C11-C12-N13-H27 158° | 0.000 |
| 2 | C4-C5-C6-C7 -47°; C5-C6-C7-O8 103°; C6-C7-C9-C10 4°; C11-C12-N13-H27 25° | 0.001 |
| 3 | C4-C5-C6-C7 131°; C5-C6-C7-O8 104°; C6-C7-C9-C10 -179°; C11-C12-N13-H27 -24° | 0.001 |
| 4 | C4-C5-C6-C7 134°; C5-C6-C7-O8 104°; C6-C7-C9-C10 -177°; C11-C12-N13-H27 25° | 0.002 |
| 5 | C4-C5-C6-C7 135°; C5-C6-C7-O8 105°; C6-C7-C9-C10 179°; C11-C12-N13-H27 158° | 0.003 |

### CC(C)CN(C)N=O

| conformer | shape | ΔE (eV) |
| --- | --- | --- |
| 1 | C1-C2-C4-N5 -177°; C2-C4-N5-C6 66°; C4-N5-N7-O8 174° | 0.000 |
| 2 | C1-C2-C4-N5 -179°; C2-C4-N5-C6 76°; C4-N5-N7-O8 1° | 0.032 |
| 3 | C1-C2-C4-N5 -65°; C2-C4-N5-C6 83°; C4-N5-N7-O8 179° | 0.049 |
| 4 | C1-C2-C4-N5 -61°; C2-C4-N5-C6 98°; C4-N5-N7-O8 8° | 0.072 |

### C=CCN/C=C/S

| conformer | shape | ΔE (eV) |
| --- | --- | --- |
| 1 | C1-C2-C3-N4 120°; C2-C3-N4-C5 -180°; C3-N4-C5-C6 -11°; C5-C6-S7-H16 110° | 0.000 |
| 2 | C1-C2-C3-N4 -12°; C2-C3-N4-C5 -179°; C3-N4-C5-C6 -13°; C5-C6-S7-H16 109° | 0.022 |
| 3 | C1-C2-C3-N4 1°; C2-C3-N4-C5 76°; C3-N4-C5-C6 4°; C5-C6-S7-H16 -105° | 0.024 |
| 4 | C1-C2-C3-N4 121°; C2-C3-N4-C5 -179°; C3-N4-C5-C6 -11°; C5-C6-S7-H16 -2° | 0.099 |